Bonds broken and formed, computed (gas phase, 298.15 K, bond dissociation enthalpies in kJ/mol, from a machine-learned potential, ±2 kJ/mol)

O=[N+]([O-])C1CCNCC1 + N → NN1CCC([N+](=O)[O-])CC1 + [H][H]
Broken: N-H in O=[N+]([O-])C1CCNCC1 403.4, N-H in N 448.6
Formed: N-N in NN1CCC([N+](=O)[O-])CC1 271.8, H-H in [H][H] 435.4
ΔH = 852.0 - 707.2 = 144.8 kJ/mol

CC(=O)C1CC(=O)N(Cc2ccccc2)C1 + ClCl → ClCc1ccccc1 + CC(=O)C1CC(=O)N(Cl)C1
Broken: C-N in CC(=O)C1CC(=O)N(Cc2ccccc2)C1 348.3, Cl-Cl in ClCl 242.0
Formed: C-Cl in ClCc1ccccc1 299.6, N-Cl in CC(=O)C1CC(=O)N(Cl)C1 264.3
ΔH = 590.3 - 563.9 = 26.4 kJ/mol

NCCNC(=O)C(N)F + ClCl → NC(Cl)CNC(=O)C(N)F + Cl
Broken: C-H in NCCNC(=O)C(N)F 377.3, Cl-Cl in ClCl 242.0
Formed: C-Cl in NC(Cl)CNC(=O)C(N)F 338.1, H-Cl in Cl 431.1
ΔH = 619.3 - 769.2 = -149.9 kJ/mol

OCCC(Cl)CO + C → CC(CO)CCO + Cl
Broken: C-Cl in OCCC(Cl)CO 359.2, C-H in C 438.0
Formed: C-C in CC(CO)CCO 368.2, Cl-H in Cl 431.1
ΔH = 797.2 - 799.3 = -2.1 kJ/mol